Relaxed molecules, calculated positions (Å). Atoms in the order of the SMILES, hydrogens last

## C=CCOCOCOC(C)=O

atom x y z
C1 -2.828 0.334 0.516
C2 -1.907 0.600 1.440
C3 -0.650 1.344 1.145
O4 0.445 0.577 1.641
C5 1.673 1.176 1.407
O6 2.018 1.251 0.040
C7 2.124 0.020 -0.579
O8 0.832 -0.322 -1.106
C9 0.719 -1.589 -1.540
C10 -0.681 -1.881 -1.987
O11 1.638 -2.368 -1.549
H12 -2.689 0.638 -0.513
H13 -3.743 -0.184 0.764
H14 -2.049 0.284 2.466
H15 -0.650 2.320 1.646
H16 -0.544 1.503 0.072
H17 1.691 2.212 1.752
H18 2.405 0.570 1.943
H19 2.823 0.109 -1.405
H20 2.439 -0.765 0.110
H21 -0.994 -1.147 -2.725
H22 -1.351 -1.799 -1.132
H23 -0.727 -2.881 -2.404

## CC(=O)C/C=C\C=C\[Si](C)(C)C

C5=C6 Z: C4 and C7 on the same side
C7=C8 E: C6 and Si9 on opposite sides

atom x y z
C1 -0.065 -3.442 -0.563
C2 1.172 -3.522 -1.419
O3 1.711 -4.572 -1.685
C4 1.734 -2.197 -1.916
C5 2.572 -1.579 -0.833
C6 2.205 -0.576 -0.019
C7 0.931 0.123 -0.038
C8 0.596 1.099 0.829
Si9 -1.041 1.987 0.830
C10 -1.850 1.765 2.500
C11 -0.759 3.808 0.521
C12 -2.128 1.269 -0.509
H13 0.071 -2.707 0.231
H14 -0.291 -4.416 -0.143
H15 -0.901 -3.105 -1.177
H16 2.349 -2.408 -2.789
H17 0.917 -1.538 -2.205
H18 3.547 -2.028 -0.690
H19 2.911 -0.247 0.735
H20 0.212 -0.174 -0.795
H21 1.346 1.363 1.575
H22 -2.799 2.301 2.550
H23 -2.046 0.711 2.705
H24 -1.211 2.146 3.297
H25 -0.312 3.976 -0.459
H26 -1.699 4.359 0.563
H27 -0.089 4.234 1.269
H28 -1.685 1.399 -1.497
H29 -3.098 1.768 -0.515
H30 -2.304 0.204 -0.351